Computed electron affinities of radicals (gas phase, 298.15 K, from a machine-learned potential, ±0.6 kcal/mol)

radical: anion; electron affinity (kcal/mol)
CC(=O)OCC([NH])CCc1ccccc1: CC(=O)OCC([NH-])CCc1ccccc1; 30.3
[CH2]C(=O)OCC(N)CCc1ccccc1: [CH2-]C(=O)OCC(N)CCc1ccccc1; 46.5